Calculated geometry (gas phase, Å, at the energy minimum):

37
C17H17ClO2
C -1.8975 -1.7994 -2.5291
Cl 2.3634 0.7276 4.3273
C -1.7728 -1.1274 -1.1675
O 0.4854 -0.4886 -1.7544
H -4.0202 -2.2569 0.0170
O -0.5237 0.4738 0.0239
H -3.2288 -3.6892 0.6508
H 0.7842 0.3868 2.2302
C -3.1817 -2.9415 -0.1418
C -3.3250 -3.6032 -1.5079
C -3.2055 -2.5764 -2.6290
C 2.1387 2.9633 -0.3285
C 3.8600 3.7038 1.2792
H 5.2846 4.2453 2.7699
C 3.9775 2.6765 3.4573
H -2.5398 -4.3556 -1.6262
H -3.2715 -3.0670 -3.6008
C -0.4766 -0.3715 -1.0481
H -1.0299 -2.8488 -0.1146
H -1.8283 -1.0532 -3.3212
H 4.4408 2.5957 4.4292
H -1.0506 -2.4761 -2.6629
C 1.1768 1.1070 1.5288
C 2.7661 2.8728 0.9396
H 2.5150 3.6828 -1.0429
H 0.6005 2.2307 -1.6198
C -1.8768 -2.1602 -0.0360
C 0.6068 1.2350 0.2948
C 2.9198 1.8645 3.1435
C 2.2738 1.9295 1.8808
H -4.0466 -1.8790 -2.5690
H -2.5819 -0.4026 -1.0345
H 4.2191 4.4159 0.5486
C 4.4511 3.6085 2.5112
H -1.8039 -1.6606 0.9295
H -4.2794 -4.1269 -1.5739
C 1.0769 2.1646 -0.6536
SMILES: O=C(Oc1ccc2cccc(Cl)c2c1)C1CCCCC1

18
C2H10BNO3Si
N -1.5219 1.1723 2.1000
H 0.9543 -1.9209 1.6023
H 1.7571 -1.1891 -1.1345
Si 0.5133 -0.5195 1.4204
H -1.8085 -0.9751 2.0824
O 1.4319 0.1542 -3.6370
C 1.2362 -0.2259 -1.1373
H 1.5981 0.3807 1.8621
H -0.8613 -0.3219 3.4076
H -1.1409 0.0917 -1.8267
O -0.7323 0.1978 -2.6922
B 0.6107 0.0578 -2.5602
H -1.6594 1.3285 1.1109
O 0.1775 -0.2313 -0.1654
C -1.0725 -0.2036 2.3418
H 1.9796 0.5342 -0.8790
H 0.9465 0.3225 -4.4471
H -2.4086 1.3478 2.5519
SMILES: NC[SiH2]OCB(O)O

21
C8H9FN2O
H -1.6520 0.8848 -2.3964
C -1.2813 1.7003 -1.7766
C 1.2157 -1.9906 -0.5135
O -1.0820 1.2507 2.7327
F 1.8008 -3.0631 -1.0475
C 0.4477 0.2478 -0.6992
C 0.2025 1.5144 -1.4649
H 0.7838 1.4985 -2.3862
H -0.7425 1.1734 1.8108
C 0.1804 -0.8854 1.3031
H 0.5582 2.3510 -0.8630
H -1.4467 2.6355 -2.3078
H 1.4064 -0.8325 -2.3087
H 0.9096 -2.9260 1.3924
C 0.7830 -2.0377 0.7930
N -0.8595 0.0603 3.3596
H -0.1492 -1.7919 3.2582
H -1.8633 1.7199 -0.8571
N 0.0190 0.2276 0.5687
C -0.2901 -0.8826 2.6892
C 1.0595 -0.8544 -1.2869
SMILES: CCc1cc(F)cc(/C=N\O)n1

24
C9H8BF3O3
F -0.7542 1.6158 -4.1013
C 1.1357 0.7030 -2.3205
C 1.1703 0.4370 0.2048
O -0.1422 0.1950 -2.5036
H 2.9222 1.2143 1.1698
C -0.0679 -0.1800 0.4233
F -1.8565 -0.2010 -3.7457
B -1.9064 -1.1723 1.9512
C 0.2982 -0.1682 2.7987
H 2.1573 0.6848 3.4508
C 1.6960 0.7891 -1.1145
F 0.0895 -0.2704 -4.6678
H 2.6993 1.1944 -1.1282
H -0.0416 -0.4029 3.7976
H 1.6444 1.0074 -3.2218
H -0.6754 -0.4257 -0.4349
O -2.2375 -1.5143 3.2265
H -3.1065 -1.9181 3.2698
C 1.9613 0.7389 1.3191
C -0.6529 0.3374 -3.7431
O -2.8107 -1.4469 0.9653
C 1.5307 0.4411 2.6045
H -2.5336 -1.1710 0.0919
C -0.5195 -0.4874 1.7082
SMILES: OB(O)c1cccc(/C=C\OC(F)(F)F)c1

31
C13H14ClNO2
C 0.9219 -1.3791 -1.3705
C -0.4073 -0.3431 -3.3220
H -2.8610 0.2969 -2.3134
H -2.2250 1.2987 -1.0029
Cl -0.8458 -1.4800 2.9834
C -1.9608 0.5541 -1.7511
C 0.0931 -0.0336 3.0341
H -1.1390 -0.6619 -4.0668
H 0.1551 -2.2044 0.4792
C -1.3987 -0.7021 -1.1056
H -2.1673 -1.4077 -0.7804
C 1.8740 1.3752 2.3305
C -0.4093 -1.3189 -2.1345
H 1.4823 -2.2926 -1.5499
C 0.4793 -1.2345 0.0773
C 1.1308 0.2061 2.1395
O -0.6094 -0.3311 0.0285
C 1.5411 -0.6714 0.9990
H -0.9500 0.7050 4.7590
H -0.0380 1.4421 -2.1513
C 0.6319 2.0186 4.1166
H 0.5640 -0.2937 -3.8131
C -0.1613 0.8824 4.0441
O 2.7165 -0.8702 0.7812
H 0.4526 2.7525 4.8909
H 2.6969 1.5754 1.6567
H -1.1898 1.7066 -3.4587
H -0.7229 -2.3178 -2.4327
C -0.8554 0.9872 -2.7137
N 1.6416 2.2761 3.2810
H 1.5599 -0.5347 -1.6344
SMILES: O=C(c1cnccc1Cl)[C@@H]1C[C@@H]2CCC[C@@H]2O1

31
C13H14ClNO2
C -2.4877 0.3141 2.1083
C 0.0083 -0.3161 2.2083
C -1.3140 -0.4099 1.4310
H -1.6599 2.3996 -0.4087
C 2.5764 0.0546 -3.1221
H 2.0841 -1.0315 -4.9027
N 1.3669 -2.0187 -3.2462
Cl 3.2179 1.3327 -0.8550
H 1.8538 0.6598 1.5314
C 2.4551 0.0660 -1.7408
H -1.5898 2.2848 2.0603
H -2.4365 0.2520 3.1950
C 2.0087 -0.9999 -3.8238
C 1.7813 -0.9723 -1.1056
H -1.0524 -0.2250 -0.7659
H -0.0483 0.4730 2.9583
O 0.2771 0.9589 0.2814
C -2.0580 1.5229 0.0986
H 3.1078 0.8433 -3.6325
C 1.0049 0.1006 1.1385
C -1.0360 0.3970 0.1333
H -3.3187 2.3119 1.7187
C -2.4022 1.7440 1.5711
O 1.7122 -2.1799 0.9083
H 0.7648 -2.8198 -1.4464
H -3.4334 -0.1328 1.7957
C 1.2757 -1.9905 -1.9191
H 0.2888 -1.2470 2.6931
H -2.9450 1.1857 -0.4419
H -1.5493 -1.4498 1.2107
C 1.5476 -1.1079 0.3686
SMILES: O=C(c1cnccc1Cl)[C@@H]1C[C@H]2CCC[C@H]2O1